## Calculated interaction energies of C=C and [H][H], C···H (isolated molecules, molecules kept rigid in the shapes that they have in contact, zero with the same shapes far apart, machine-learned potential, ±0.1 kcal/mol)

distance (Å)  interaction energy (kcal/mol)
3.03          -0.1
3.23          -0.4
3.43          -0.4
3.63          -0.4
3.83          -0.3
4.13          -0.2
4.43          -0.2
4.93          -0.1
5.43          0.0
6.43          0.0
7.43          0.0
9.43          0.0